Conformers (computed, isolated molecules, atoms numbered as in the SMILES, hydrogens last, ±0.1 kcal/mol):

**O=[N+]([O-])CO[C@@]1(F)SC[C@@H]2CO[C@](S)(Br)O[C@@H]21**

| conformer | shape | energy above the lowest (kcal/mol) |
| --- | --- | --- |
| 1 | O1-N2-C4-O5 -11°; N2-C4-O5-C6 -103°; C4-O5-C6-F7 -66°; O12-C13-S14-H25 -174° | 0.00 |
| 2 | O1-N2-C4-O5 13°; N2-C4-O5-C6 91°; C4-O5-C6-F7 58°; O12-C13-S14-H25 -177° | 1.29 |
| 3 | O1-N2-C4-O5 175°; N2-C4-O5-C6 -96°; C4-O5-C6-F7 -81°; O12-C13-S14-H25 -59° | 1.32 |
| 4 | O1-N2-C4-O5 13°; N2-C4-O5-C6 91°; C4-O5-C6-F7 -56°; O12-C13-S14-H25 180° | 3.83 |

**O=[N+]([O-])CO[C@@]1(F)SC[C@@H]2CO[C@](S)(Br)O[C@H]21**

| conformer | shape | energy above the lowest (kcal/mol) |
| --- | --- | --- |
| 1 | O1-N2-C4-O5 -178°; N2-C4-O5-C6 106°; C4-O5-C6-F7 56°; O12-C13-S14-H25 61°; C9 on C10 equatorial; S14 on C13 equatorial; Br15 on C13 axial; C6 on C17 equatorial | 0.00 |
| 2 | O1-N2-C4-O5 180°; N2-C4-O5-C6 -93°; C4-O5-C6-F7 36°; O12-C13-S14-H25 59°; C9 on C10 equatorial; S14 on C13 equatorial; Br15 on C13 axial; C6 on C17 equatorial | 2.67 |
| 3 | O1-N2-C4-O5 14°; N2-C4-O5-C6 92°; C4-O5-C6-F7 -55°; O12-C13-S14-H25 67°; C9 on C10 equatorial; S14 on C13 equatorial; Br15 on C13 axial; C6 on C17 equatorial | 3.49 |
| 4 | O1-N2-C4-O5 -168°; N2-C4-O5-C6 91°; C4-O5-C6-F7 -55°; O12-C13-S14-H25 -60°; C9 on C10 equatorial; S14 on C13 equatorial; Br15 on C13 axial; C6 on C17 equatorial | 3.97 |
| 5 | O1-N2-C4-O5 127°; N2-C4-O5-C6 -94°; C4-O5-C6-F7 -175°; O12-C13-S14-H25 68°; C9 on C10 equatorial; S14 on C13 equatorial; Br15 on C13 axial; C6 on C17 equatorial | 5.34 |

**ONc1cnncc1C(F)(F)F**

| conformer | shape | energy above the lowest (kcal/mol) |
| --- | --- | --- |
| 1 | H13-O1-N2-C3 121°; O1-N2-C3-C4 -22°; C7-C8-C9-F10 8° | 0.00 |
| 2 | H13-O1-N2-C3 115°; O1-N2-C3-C4 141°; C7-C8-C9-F10 19° | 2.30 |
| 3 | H13-O1-N2-C3 67°; O1-N2-C3-C4 18°; C7-C8-C9-F10 -127° | 2.83 |

16
ONc1cnncc1C(F)(F)F conformer 1, 0.00 kcal/mol
O 2.682 0.695 -0.572
N 1.347 0.428 -0.947
C 0.587 -0.076 0.097
C 1.171 -0.706 1.207
N 0.477 -1.267 2.187
N -0.855 -1.254 2.164
C -1.463 -0.666 1.140
C -0.802 -0.060 0.077
C -1.571 0.566 -1.046
F -2.875 0.616 -0.795
F -1.404 -0.098 -2.194
F -1.159 1.829 -1.272
H 3.196 0.148 -1.172
H 0.968 1.273 -1.352
H 2.243 -0.749 1.305
H -2.543 -0.678 1.173

16
ONc1cnncc1C(F)(F)F conformer 2, 2.30 kcal/mol
O -0.388 -0.778 -2.253
N -1.278 -0.233 -1.303
C -0.645 0.399 -0.241
C -1.208 1.591 0.250
N -0.755 2.268 1.288
N 0.322 1.826 1.944
C 0.886 0.697 1.539
C 0.452 -0.078 0.459
C 1.169 -1.368 0.167
F 1.851 -1.780 1.239
F 2.043 -1.266 -0.833
F 0.311 -2.353 -0.142
H -0.541 -1.725 -2.191
H -1.884 0.401 -1.805
H -2.077 2.017 -0.237
H 1.740 0.381 2.120

16
ONc1cnncc1C(F)(F)F conformer 3, 2.83 kcal/mol
O 2.839 0.314 0.360
N 1.588 0.687 -0.138
C 0.504 0.017 0.378
C 0.584 -0.695 1.586
N -0.444 -1.311 2.151
N -1.647 -1.280 1.580
C -1.786 -0.612 0.439
C -0.756 0.056 -0.212
C -1.009 0.805 -1.483
F -0.150 0.424 -2.452
F -0.839 2.121 -1.325
F -2.238 0.608 -1.947
H 3.002 -0.589 0.059
H 1.615 0.827 -1.136
H 1.519 -0.756 2.122
H -2.781 -0.616 0.019

**O=C(Nc1ccccc1)[C@@]1([N+](=O)[O-])CCN[C@H](Cl)S1**

| conformer | shape | energy above the lowest (kcal/mol) |
| --- | --- | --- |
| 1 | O1-C2-N3-C4 2°; C2-N3-C4-C5 -7°; O1-C2-C10-N11 -124°; C2-C10-N11-O12 106°; C2 on C10 equatorial; N11 on C10 axial; Cl18 on C17 axial; hydrogen bond N3-H···O13 2.07 Å | 0.00 |
| 2 | O1-C2-N3-C4 1°; C2-N3-C4-C5 175°; O1-C2-C10-N11 -125°; C2-C10-N11-O12 -72°; C2 on C10 equatorial; N11 on C10 axial; Cl18 on C17 axial; hydrogen bond N3-H···O12 2.07 Å | 2.03 |
| 3 | O1-C2-N3-C4 -2°; C2-N3-C4-C5 2°; O1-C2-C10-N11 -35°; C2-C10-N11-O12 -67°; C2 on C10 equatorial; N11 on C10 axial; Cl18 on C17 axial | 2.39 |
| 4 | O1-C2-N3-C4 0°; C2-N3-C4-C5 174°; O1-C2-C10-N11 145°; C2-C10-N11-O12 -101°; C2 on C10 axial; N11 on C10 equatorial; Cl18 on C17 equatorial; hydrogen bond N3-H···O13 2.01 Å | 3.48 |
| 5 | O1-C2-N3-C4 0°; C2-N3-C4-C5 -1°; O1-C2-C10-N11 -52°; C2-C10-N11-O12 130° | 5.33 |